**Calculated enthalpies of isomers (gas phase, 298.15 K)**

C7H16O2S2Si (±2 kJ/mol)

| isomer | ΔH relative to the lowest isomer listed (kJ/mol) |
| --- | --- |
| C[S@](=O)CSC(=O)C[Si](C)(C)C | 0 |
| C[S@](=O)COC(=S)C[Si](C)(C)C | 67 |

C14H19NO2S (±1.2 kJ/mol)

| isomer | ΔH relative to the lowest isomer listed (kJ/mol) |
| --- | --- |
| C=C[C@@H](C[C@@H](C=C)S(C)(=O)=O)c1ccc(N)cc1 | 0 |
| C=C[C@H](C[C@@H](C=C)S(C)(=O)=O)c1ccc(N)cc1 | 4 |

C11H12O3 (±3 kJ/mol)

| isomer | ΔH relative to the lowest isomer listed (kJ/mol) |
| --- | --- |
| CC(=O)OC(=O)Cc1ccc(C)cc1 | 0 |
| CC(=O)OC(=O)CCc1ccccc1 | 8 |
| CCC(=O)OC(=O)Cc1ccccc1 | 9 |

C10H14F6O2S (±1.2 kJ/mol)

| isomer | ΔH relative to the lowest isomer listed (kJ/mol) |
| --- | --- |
| CC[C@]1(OC(F)(F)F)CCCSC[C@H]1OC(F)(F)F | 0 |
| CC[C@]1(OC(F)(F)F)CCCSC[C@@H]1OC(F)(F)F | 8 |

C8H9NO2 (±0.9 kJ/mol)

| isomer | ΔH relative to the lowest isomer listed (kJ/mol) |
| --- | --- |
| C#CC/C=C/C(=O)CC(N)=O | 0 |
| C#CC/C=C\C(=O)CC(N)=O | 10 |

C11H20FN3O3S2 (±1.3 kJ/mol)

| isomer | ΔH relative to the lowest isomer listed (kJ/mol) |
| --- | --- |
| CC(=O)N[C@]1(F)OC[C@@H](CO[C@H]2CCNCS2)[C@@H](N)S1 | 0 |
| CC(=O)N[C@]1(F)OC[C@@H](CO[C@H]2CCNCS2)[C@H](N)S1 | 12 |

C17H17NS (±1.2 kJ/mol)

| isomer | ΔH relative to the lowest isomer listed (kJ/mol) |
| --- | --- |
| N[C@H]1CCCS[C@@H]1C#Cc1cccc2ccccc12 | 0 |
| N[C@H]1CCCS[C@H]1C#Cc1cccc2ccccc12 | 1 |

C11H9F3N2 (±1.1 kJ/mol)

| isomer | ΔH relative to the lowest isomer listed (kJ/mol) |
| --- | --- |
| C/N=C(\C#N)Cc1ccc(C(F)(F)F)cc1 | 0 |
| C/N=C(/C#N)Cc1ccc(C(F)(F)F)cc1 | 18 |